## Calculated bond dissociation enthalpies of CP(C)C(O)C(=O)CO (gas phase, 298.15 K, ±0.5 kcal/mol)

bond	radicals formed	bond dissociation enthalpy (kcal/mol)
O-H	CP(C)C(O)C(=O)C[O] + hydrogen atom ([H])	108.2
O-H	CP(C)C([O])C(=O)CO + hydrogen atom ([H])	99.6
C-H	[CH2]P(C)C(O)C(=O)CO + hydrogen atom ([H])	98.8
C-O	[CH2]C(=O)C(O)P(C)C + hydroxyl radical ([OH])	88.5
C-C	CP(C)C(O)[C]=O + [CH2]O	85.0
C-O	CP(C)[CH]C(=O)CO + hydroxyl radical ([OH])	82.7
C-C	CP(C)[CH]O + O=[C]CO	81.6
C-H	CP(C)C(O)C(=O)[CH]O + hydrogen atom ([H])	80.3
C-H	CP(C)[C](O)C(=O)CO + hydrogen atom ([H])	79.5
C-P	methyl radical ([CH3]) + C[P]C(O)C(=O)CO	75.9
C-P	C[P]C + O=C([CH]O)CO	55.3